Reaction thermochemistry, computed (gas phase, 298.15 K, machine-learned potential, ±0.6 kcal/mol)

| reaction | reaction enthalpy (kcal/mol) | ΔG (kcal/mol) |
| --- | --- | --- |
| CC(C)C1CCNC1C + C ⇌ CC1CCNC1C + CCC | 3.5 | 0.9 |
| CC(C)C1CCNC1C + C ⇌ CC + CCC1CCNC1C | 3.3 | 1.8 |
| CC(C)C1CCOCO1 + C ⇌ CC + CCC1CCOCO1 | 3.8 | 2.7 |
| CC(C)C1CCOCO1 + ClCl ⇌ CC(C)C1CC(Cl)OCO1 + Cl | -33.6 | -33.0 |